## Vibrations (computed, isolated molecules, harmonic)

### NN[C@H]1CN(C(=O)S)C[C@H]2CCCC[C@@H]21, C10H19N3OS

Vibrational wavenumbers, cm⁻¹: 32, 61, 73, 84, 111, 154, 211, 245, 264, 298, 313, 319, 335, 348, 368, 392, 425, 431, 450, 493, 499, 519, 562, 585, 667, 736, 793, 832, 849, 865, 882, 896, 902, 934, 957, 961, 990, 1007, 1039, 1067, 1080, 1103, 1120, 1123, 1135, 1162, 1174, 1196, 1201, 1228, 1245, 1269, 1282, 1297, 1305, 1318, 1322, 1336, 1342, 1374, 1376, 1382, 1387, 1393, 1398, 1407, 1413, 1456, 1484, 1488, 1492, 1495, 1507, 1508, 1517, 1682, 1730, 2729, 2909, 2984, 2997, 3012, 3014, 3021, 3027, 3032, 3046, 3070, 3070, 3079, 3084, 3128, 3142, 3430, 3561, 3575
Zero-point energy: 781 kJ/mol
Entropy at 298.15 K (vibrations below 60 cm^-1 counted as 60): 503.8 J/(mol K)
Rotational constants (GHz): 0.743, 0.396, 0.282

### NN[C@H]1CN1/C=C/c1ccccc1, C10H13N3

Vibrational wavenumbers, cm⁻¹: 24, 59, 74, 99, 128, 178, 222, 258, 294, 345, 408, 410, 462, 478, 521, 552, 628, 653, 703, 761, 801, 838, 843, 851, 861, 903, 917, 927, 963, 973, 985, 1002, 1017, 1050, 1076, 1094, 1106, 1135, 1139, 1172, 1201, 1204, 1230, 1264, 1294, 1310, 1326, 1334, 1347, 1364, 1395, 1483, 1501, 1527, 1533, 1624, 1651, 1666, 1693, 3121, 3154, 3170, 3172, 3173, 3180, 3189, 3197, 3208, 3213, 3460, 3477, 3592
Zero-point energy: 575 kJ/mol
Entropy at 298.15 K (vibrations below 60 cm^-1 counted as 60): 458.3 J/(mol K)
Rotational constants (GHz): 2.556, 0.295, 0.271

### NN[C@H]1CN1/C=C\c1ccccc1, C10H13N3

Vibrational wavenumbers, cm⁻¹: 38, 57, 78, 128, 163, 211, 264, 292, 304, 373, 414, 442, 473, 517, 576, 612, 628, 708, 714, 746, 774, 785, 790, 838, 865, 896, 936, 949, 955, 983, 994, 1009, 1017, 1040, 1049, 1098, 1103, 1113, 1134, 1172, 1179, 1199, 1209, 1230, 1268, 1306, 1327, 1332, 1357, 1429, 1438, 1480, 1503, 1530, 1532, 1621, 1649, 1680, 1682, 3116, 3158, 3162, 3172, 3180, 3181, 3192, 3202, 3208, 3212, 3438, 3535, 3569
Zero-point energy: 577 kJ/mol
Entropy at 298.15 K (vibrations below 60 cm^-1 counted as 60): 445.6 J/(mol K)
Rotational constants (GHz): 1.390, 0.578, 0.450

### NN[C@H]1CN[C@H](F)[C@@H]2CC[C@@H]21, C7H14FN3

Vibrational wavenumbers, cm⁻¹: 81, 122, 152, 182, 219, 278, 290, 313, 394, 450, 466, 476, 553, 621, 692, 721, 762, 771, 820, 866, 894, 916, 929, 947, 953, 980, 1006, 1047, 1085, 1091, 1120, 1131, 1145, 1192, 1207, 1223, 1235, 1253, 1270, 1273, 1296, 1303, 1318, 1358, 1361, 1370, 1379, 1387, 1437, 1484, 1500, 1503, 1513, 1514, 1675, 3033, 3060, 3064, 3071, 3074, 3080, 3096, 3114, 3128, 3146, 3466, 3490, 3560, 3579
Zero-point energy: 583 kJ/mol
Entropy at 298.15 K (vibrations below 60 cm^-1 counted as 60): 404.3 J/(mol K)
Rotational constants (GHz): 1.745, 0.952, 0.749

### NN[C@H]1CN[C@@H](F)[C@H]2CC[C@H]21, C7H14FN3

Vibrational wavenumbers, cm⁻¹: 68, 108, 147, 186, 205, 263, 289, 302, 380, 447, 456, 502, 538, 563, 631, 678, 752, 755, 817, 839, 921, 937, 948, 965, 968, 988, 1016, 1019, 1079, 1094, 1137, 1157, 1177, 1181, 1194, 1213, 1242, 1253, 1270, 1272, 1286, 1310, 1318, 1360, 1365, 1376, 1383, 1404, 1416, 1482, 1484, 1500, 1506, 1511, 1670, 3035, 3050, 3057, 3058, 3068, 3075, 3084, 3114, 3116, 3146, 3444, 3461, 3560, 3580
Zero-point energy: 581 kJ/mol
Entropy at 298.15 K (vibrations below 60 cm^-1 counted as 60): 409.3 J/(mol K)
Rotational constants (GHz): 1.791, 0.926, 0.719

### NN[C@H]1CN[C@@](N)(CCCOC(=O)c2cccnn2)S1, C11H18N6O2S

Vibrational wavenumbers, cm⁻¹: 28, 38, 52, 58, 91, 108, 138, 145, 172, 186, 197, 212, 251, 257, 264, 285, 344, 357, 363, 370, 374, 396, 406, 438, 462, 497, 506, 528, 586, 595, 619, 635, 718, 737, 767, 780, 791, 806, 832, 837, 846, 847, 869, 931, 940, 954, 969, 992, 1015, 1026, 1040, 1047, 1058, 1067, 1083, 1100, 1113, 1117, 1162, 1170, 1172, 1173, 1180, 1224, 1246, 1261, 1268, 1295, 1317, 1320, 1328, 1334, 1351, 1362, 1370, 1409, 1419, 1429, 1469, 1482, 1490, 1492, 1500, 1511, 1520, 1602, 1623, 1642, 1686, 1791, 3041, 3056, 3064, 3081, 3093, 3094, 3110, 3131, 3143, 3197, 3212, 3228, 3466, 3484, 3487, 3506, 3570, 3592
Zero-point energy: 822 kJ/mol
Entropy at 298.15 K (vibrations below 60 cm^-1 counted as 60): 583.4 J/(mol K)
Rotational constants (GHz): 0.466, 0.269, 0.235